# Deprotonation enthalpies of O=C(O)c1cnc[nH]1 (computed, gas phase, 298.15 K, from a machine-learned potential, ±1.9 kJ/mol)

ion formed	atom	deprotonation enthalpy (kJ/mol)
O=C([O-])c1cnc[nH]1	O	1400.4
O=C(O)c1cnc[n-]1	N	1416.4